Calculated conformers of CSC(=O)CC(F)F (isolated molecules, atoms numbered as in the SMILES, hydrogens last, ±0.4 kJ/mol)

{"conformer": "1", "shape": "C1-S2-C3-O4 0°; S2-C3-C5-C6 -135°; C3-C5-C6-F7 -173°", "energy_above_the_lowest_kj_per_mol": 0.00}
{"conformer": "2", "shape": "C1-S2-C3-O4 3°; S2-C3-C5-C6 74°; C3-C5-C6-F7 179°", "energy_above_the_lowest_kj_per_mol": 5.93}
{"conformer": "3", "shape": "C1-S2-C3-O4 1°; S2-C3-C5-C6 97°; C3-C5-C6-F7 56°", "energy_above_the_lowest_kj_per_mol": 10.79}
{"conformer": "4", "shape": "C1-S2-C3-O4 0°; S2-C3-C5-C6 180°; C3-C5-C6-F7 60°", "energy_above_the_lowest_kj_per_mol": 14.92}